Calculated positions (pm), relaxed positions (pm), forces (nN, ±0.014) and work on the way back, half of force times distance (zJ), distorted molecules. Atoms in the order of the SMILES, hydrogens last

O[C@H](Br)/C=C/c1ccncc1:

atom x y z x0 y0 z0 Fx Fy Fz work
O1 161.7 296.7 8.4 166.8 301.6 14.4 -5.617 -7.804 1.351 -29
C2 235.7 190.7 55.9 237.2 185.6 36.2 -12.657 -8.326 -16.254 172
Br3 364.7 152.7 -95.7 381.0 163.3 -101.6 0.983 -0.101 0.253 7
C4 142.9 51.3 41.7 149.4 66.5 28.7 -5.263 10.251 -1.682 72
C5 3.0 69.2 -3.7 19.0 73.8 0.1 19.630 17.869 3.211 204
C6 -75.9 -26.7 -6.7 -71.8 -40.8 -8.1 -6.396 -19.076 -1.683 123
C7 -212.1 -24.0 -11.9 -209.5 -19.1 -12.2 0.326 -0.927 -1.653 -2
C8 -293.6 -130.5 -38.5 -295.7 -127.8 -18.7 -2.203 -1.018 2.882 29
N9 -258.9 -261.2 -32.7 -255.0 -254.8 -21.9 4.545 1.210 -1.117 7
C10 -123.6 -275.8 -29.3 -122.9 -275.2 -19.0 2.370 3.186 1.298 8
C11 -20.8 -155.7 -16.6 -28.7 -173.5 -12.4 -1.588 -10.306 -0.271 97
H12 221.2 357.4 23.1 227.0 376.1 21.5 6.649 10.184 1.017 114
H13 292.1 192.8 128.9 295.8 188.0 127.9 8.042 1.579 11.920 5
H14 198.3 -34.5 39.9 198.5 -27.8 48.4 1.608 -3.435 0.858 -8
H15 -15.3 180.7 -30.8 -24.7 171.4 -16.8 -0.535 -3.436 1.313 28
H16 -225.3 76.6 -14.6 -249.1 81.5 -10.0 -4.437 4.465 -0.015 64
H17 -400.1 -122.8 -29.7 -402.8 -112.2 -21.6 -0.773 1.089 -0.857 3
H18 -90.9 -382.4 -25.9 -90.8 -378.5 -22.5 0.241 1.863 -0.203 3
H19 93.4 -199.3 -11.8 76.4 -198.4 -12.3 -4.925 2.736 -0.373 43

Sum of the work: 941 zJ. Energy above the relaxed shape: 924 zJ

O=C[SiH2]C[C@H]1CO1:

atom x y z x0 y0 z0 Fx Fy Fz work
O1 95.6 16.7 -226.8 92.8 18.9 -223.9 3.265 0.419 -0.925 -5
C2 -19.8 -2.1 -206.4 -25.6 0.8 -201.4 -3.506 -1.762 3.026 15
Si3 -86.6 -124.9 -68.5 -78.3 -123.8 -66.7 6.978 2.327 0.054 30
C4 19.8 -88.4 92.8 29.8 -95.0 83.6 11.082 7.563 -20.243 124
C5 17.6 44.9 128.1 9.4 45.2 135.4 -8.012 -0.224 12.622 79
C6 66.4 162.5 84.4 71.2 160.4 70.4 4.989 -2.409 -12.165 100
O7 -64.3 129.0 45.0 -68.0 132.4 49.7 -2.201 1.063 0.125 6
H8 -98.3 57.1 -250.4 -100.4 59.7 -258.0 -0.680 1.312 -1.483 8
H9 -57.8 -255.5 -116.0 -54.6 -259.8 -119.6 -0.024 -1.979 -0.285 5
H10 -213.0 -99.3 -32.3 -221.5 -108.1 -35.2 -5.356 0.709 0.815 18
H11 129.1 -126.2 54.0 133.9 -111.9 55.5 -3.313 1.768 0.981 5
H12 -0.7 -158.2 140.8 4.7 -168.6 160.1 -5.832 -16.228 14.645 210
H13 -25.2 55.0 241.0 -17.9 55.5 239.7 1.521 -0.285 -3.612 8
H14 87.0 250.0 120.9 90.4 250.5 127.1 1.041 7.128 5.053 19
H15 128.7 147.1 -8.2 133.9 143.5 -16.3 0.046 0.598 1.396 -7

Sum of the work: 615 zJ. Energy above the relaxed shape: 588 zJ

CCC[C@H](O)[C@H](O)CC#N:

atom x y z x0 y0 z0 Fx Fy Fz work
C1 -152.3 -216.2 155.2 -152.0 -223.6 166.8 -5.902 -2.401 -0.285 6
C2 -176.3 -72.5 90.7 -158.1 -85.9 102.2 26.383 -6.170 12.544 354
C3 -10.7 -51.0 49.3 -22.2 -41.7 49.4 -7.008 7.237 5.139 74
C4 -17.8 89.1 -5.0 -25.8 96.7 -12.7 3.336 -5.074 -10.296 7
O5 -105.1 77.3 -135.2 -100.0 98.6 -135.0 -5.058 0.293 4.470 -9
C6 116.0 154.3 -55.3 110.0 155.2 -49.1 -5.686 -1.993 4.500 30
O7 94.4 279.3 -101.7 91.8 283.8 -104.4 -5.253 4.087 -4.586 22
C8 185.0 68.0 -146.8 190.0 69.3 -148.5 8.968 3.877 -2.357 27
C9 264.0 -38.9 -105.9 256.3 -45.1 -86.3 0.355 -6.560 8.181 99
N10 295.5 -120.2 -25.9 309.1 -134.0 -34.6 0.512 1.699 -3.168 6
H11 -249.1 -251.0 208.1 -249.2 -253.7 205.5 1.892 0.714 -1.341 1
H12 -129.9 -306.5 83.0 -119.5 -298.6 94.9 0.067 3.586 1.958 26
H13 -86.6 -203.5 234.7 -81.1 -224.1 249.6 2.652 -0.657 1.795 27
H14 -194.3 -12.0 158.3 -194.4 -12.6 174.5 -4.128 9.249 9.472 74
H15 -225.6 -101.3 29.2 -230.8 -88.3 20.5 -17.144 -6.314 -21.978 99
H16 -3.2 -127.9 -14.7 13.6 -113.8 -24.3 2.355 -3.542 -3.908 14
H17 51.9 -46.7 140.3 50.1 -41.7 131.5 -0.629 -1.292 -0.654 0
H18 -66.7 160.4 41.9 -71.3 167.0 57.9 -3.392 4.635 5.244 65
H19 -210.7 68.5 -97.0 -191.8 79.4 -115.7 7.479 0.635 -2.654 99
H20 165.2 172.5 37.0 168.4 168.0 42.0 2.031 -0.701 1.251 8
H21 2.5 286.4 -152.9 15.5 277.4 -162.9 4.780 -1.067 2.467 24
H22 143.6 35.0 -231.4 124.9 34.4 -228.7 -4.110 -0.680 -5.258 32
H23 278.0 127.3 -180.7 266.5 133.1 -192.4 -2.497 0.432 -0.543 19

Sum of the work: 1103 zJ. Energy above the relaxed shape: 1110 zJ

CP(C)/C(=C/c1cccs1)C1CC1:

atom x y z x0 y0 z0 Fx Fy Fz work
C1 -57.6 -312.2 -26.2 -57.6 -320.1 -26.0 -3.250 -4.237 1.766 17
P2 -43.2 -207.5 122.3 -40.4 -211.7 121.7 0.864 -3.209 1.747 7
C3 132.2 -258.1 169.1 130.4 -256.4 171.1 -0.555 5.134 -0.951 4
C4 -20.7 -59.7 36.7 -16.5 -52.2 36.7 3.263 6.332 -1.131 31
C5 88.8 24.7 55.8 92.5 24.6 57.8 -0.319 -5.626 2.812 3
C6 123.1 144.5 -4.1 122.9 154.7 0.3 1.479 6.860 -1.935 31
C7 76.3 220.1 -112.7 73.5 221.2 -109.7 1.171 -1.011 2.160 1
C8 136.2 347.5 -127.5 135.2 347.0 -131.2 -1.956 -3.342 -0.413 3
C9 228.3 372.2 -35.4 231.1 375.4 -37.9 1.745 3.672 -0.271 9
S10 246.4 254.0 71.9 246.7 248.9 75.7 -0.331 -6.005 3.487 22
C11 -130.3 -12.2 -52.4 -129.6 -11.8 -52.2 -0.507 -0.206 3.888 0
C12 -204.7 112.2 -24.3 -212.0 110.1 -21.0 -2.052 1.838 3.778 12
C13 -272.4 -24.9 -3.6 -272.0 -26.5 -4.7 1.481 1.483 -1.671 0
H14 -155.9 -298.4 -76.1 -150.8 -297.0 -77.4 1.282 0.277 0.164 3
H15 -59.0 -422.3 5.7 -62.0 -423.8 7.0 -0.159 2.216 -0.224 -2
H16 24.7 -307.6 -90.5 25.7 -308.1 -95.4 1.785 0.931 -1.929 5
H17 200.9 -244.5 84.1 202.0 -243.1 89.9 -0.256 0.204 0.579 2
H18 166.2 -203.9 259.0 161.9 -197.5 257.2 -0.103 0.042 -0.919 1
H19 131.7 -356.0 196.0 129.9 -361.1 201.5 -0.348 -4.806 1.046 15
H20 166.5 -9.1 129.9 168.2 -12.1 126.2 -1.429 0.330 -1.172 0
H21 3.0 180.7 -176.5 -3.1 180.5 -173.5 -1.313 -0.405 -1.319 2
H22 109.2 408.7 -204.3 110.0 413.4 -212.4 -0.820 2.692 -2.932 18
H23 290.5 458.2 -21.6 292.6 463.4 -30.4 0.066 0.655 -0.389 3
H24 -118.1 -31.0 -151.6 -113.7 -32.3 -157.5 0.656 -1.104 -4.340 15
H25 -247.8 176.1 -103.3 -245.7 171.1 -103.5 0.992 -0.777 0.640 3
H26 -184.9 167.3 76.6 -186.1 164.7 68.5 -0.262 -1.620 -3.406 16
H27 -342.1 -61.3 -74.1 -345.9 -58.6 -76.5 -1.118 0.004 -1.111 3
H28 -289.4 -61.0 93.2 -287.1 -62.6 96.0 -0.004 -0.325 2.050 3

Sum of the work: 228 zJ. Energy above the relaxed shape: 223 zJ

c1csc(CCCc2ccncc2)c1:

atom x y z x0 y0 z0 Fx Fy Fz work
C1 -1.8 -192.2 300.7 -0.2 -192.8 300.0 0.277 1.186 -0.236 0
C2 -105.1 -131.7 367.1 -103.7 -133.5 366.1 1.809 0.580 -2.053 2
S3 -129.4 30.8 312.8 -127.2 28.0 313.7 0.501 -0.768 -0.021 2
C4 3.2 16.3 201.0 2.9 18.3 201.0 -1.397 4.271 -0.531 4
C5 38.7 131.7 110.7 39.0 134.1 113.1 0.371 1.187 2.574 5
C6 -75.0 179.1 24.1 -76.5 182.2 25.0 -0.856 1.840 1.306 4
C7 -129.5 74.1 -66.5 -132.2 73.5 -67.2 -1.963 -2.666 -1.040 4
C8 -27.4 16.7 -162.8 -28.8 19.1 -161.6 -1.690 2.530 0.664 5
C9 24.3 98.5 -263.7 26.9 98.4 -261.9 1.009 -0.742 -0.031 1
C10 122.4 46.6 -344.9 124.1 44.9 -345.2 0.292 -1.225 -0.114 1
N11 167.3 -81.5 -333.2 169.4 -80.5 -335.9 0.861 2.135 -1.990 5
C12 115.2 -156.9 -241.0 115.6 -156.3 -240.2 -0.760 -1.069 1.488 0
C13 16.2 -111.0 -151.8 17.7 -111.7 -152.0 0.688 -2.879 0.666 1
C14 62.7 -101.0 206.9 60.5 -105.5 205.3 1.060 -5.190 0.317 10
H15 28.1 -294.8 317.5 31.5 -294.3 318.1 0.034 0.216 0.025 0
H16 -163.4 -174.7 441.9 -167.0 -175.4 442.4 -1.495 -0.712 1.573 3
H17 121.3 100.5 50.6 122.8 103.0 50.4 0.994 -0.428 -0.832 0
H18 77.1 217.6 173.2 74.2 217.5 174.0 -0.691 -1.259 -0.937 1
H19 -42.5 268.0 -30.1 -41.8 266.8 -34.7 0.173 -0.195 -0.467 1
H20 -156.5 218.1 88.5 -157.5 219.3 88.2 0.435 -0.521 -0.321 0
H21 -174.2 -12.5 -9.4 -172.6 -8.0 -7.0 0.893 1.469 -0.437 3
H22 -214.9 113.3 -124.6 -215.1 115.3 -124.7 0.626 0.051 0.249 0
H23 -4.6 200.7 -275.9 -5.3 200.8 -275.8 -0.503 0.638 0.050 0
H24 167.2 106.4 -423.6 168.0 105.3 -423.6 0.014 -0.213 0.135 0
H25 155.1 -258.8 -235.8 152.6 -257.8 -233.6 -0.454 0.488 0.193 1
H26 -23.7 -177.1 -72.6 -21.5 -178.2 -76.2 0.476 0.685 -0.925 2
H27 144.9 -133.2 141.1 144.0 -132.8 142.3 -0.704 0.589 0.690 1

Sum of the work: 57 zJ. Energy above the relaxed shape: 56 zJ